# Enthalpies of homolysis (calculated, isolated molecules, 298.15 K, from a machine-learned potential, ±2 kJ/mol)

## CC(=O)OCC(C(=O)NCC(C)(C)C)C(C)C

bond: radicals formed; enthalpy of homolysis (kJ/mol)
C-C: [CH3] + CC(C)C(CO[C]=O)C(=O)NCC(C)(C)C; 396.5
C-O: C[C]=O + CC(C)C(C[O])C(=O)NCC(C)(C)C; 421.1
C-O: CC([O])=O + [CH2]C(C(=O)NCC(C)(C)C)C(C)C; 378.8
C-C: [CH2]OC(C)=O + CC(C)[CH]C(=O)NCC(C)(C)C; 354.9
C-C: CC(=O)OC[CH]C(C)C + CC(C)(C)CN[C]=O; 372.2
C-N: CC(=O)OCC([C]=O)C(C)C + CC(C)(C)C[NH]; 415.7
C-N: CC(=O)OCC(C([NH])=O)C(C)C + [CH2]C(C)(C)C; 418.0
C-C: [CH2]NC(=O)C(COC(C)=O)C(C)C + C[C](C)C; 343.7
C-C: C[C](C)CNC(=O)C(COC(C)=O)C(C)C + [CH3]; 374.8
C-C: CC(=O)OC[CH]C(=O)NCC(C)(C)C + C[CH]C; 354.0
C-C: C[CH]C(COC(C)=O)C(=O)NCC(C)(C)C + [CH3]; 369.8
C-H: [CH2]C(=O)OCC(C(=O)NCC(C)(C)C)C(C)C + [H]; 421.6
C-H: CC(=O)O[CH]C(C(=O)NCC(C)(C)C)C(C)C + [H]; 416.2
C-H: CC(=O)OC[C](C(=O)NCC(C)(C)C)C(C)C + [H]; 389.8
N-H: CC(=O)OCC(C(=O)[N]CC(C)(C)C)C(C)C + [H]; 451.6
C-H: CC(=O)OCC(C(=O)N[CH]C(C)(C)C)C(C)C + [H]; 395.4
C-H: [CH2]C(C)(C)CNC(=O)C(COC(C)=O)C(C)C + [H]; 427.2
C-H: C[C](C)C(COC(C)=O)C(=O)NCC(C)(C)C + [H]; 407.7
C-H: [CH2]C(C)C(COC(C)=O)C(=O)NCC(C)(C)C + [H]; 426.9

## CC(=O)OCC(C(=O)NCN)C1CC1

C-C: [CH3] + NCNC(=O)C(CO[C]=O)C1CC1; 395.0
C-O: C[C]=O + NCNC(=O)C(C[O])C1CC1; 417.1
C-O: CC([O])=O + [CH2]C(C(=O)NCN)C1CC1; 375.0
C-C: [CH2]OC(C)=O + NCNC(=O)[CH]C1CC1; 337.7
C-C: CC(=O)OC[CH]C1CC1 + NCN[C]=O; 355.3
C-N: CC(=O)OCC([C]=O)C1CC1 + [NH]CN; 409.4
C-N: CC(=O)OCC(C([NH])=O)C1CC1 + [CH2]N; 389.3
C-N: [CH2]NC(=O)C(COC(C)=O)C1CC1 + [NH2]; 345.8
C-C: CC(=O)OC[CH]C(=O)NCN + [CH]1CC1; 395.2
C-H: [CH2]C(=O)OCC(C(=O)NCN)C1CC1 + [H]; 413.2
C-H: CC(=O)O[CH]C(C(=O)NCN)C1CC1 + [H]; 423.5
C-H: CC(=O)OC[C](C(=O)NCN)C1CC1 + [H]; 372.8
N-H: CC(=O)OCC(C(=O)[N]CN)C1CC1 + [H]; 455.4
C-H: CC(=O)OCC(C(=O)N[CH]N)C1CC1 + [H]; 383.4
N-H: CC(=O)OCC(C(=O)NC[NH])C1CC1 + [H]; 427.7
C-H: CC(=O)OCC([C]1CC1)C(=O)NCN + [H]; 448.0
C-H: CC(=O)OCC(C(=O)NCN)C1[CH]C1 + [H]; 456.4

## CC(=O)OCC(C(=O)NCN)N(C)C

C-C: [CH3] + CN(C)C(CO[C]=O)C(=O)NCN; 395.3
C-O: C[C]=O + CN(C)C(C[O])C(=O)NCN; 407.2
C-O: CC([O])=O + [CH2]C(C(=O)NCN)N(C)C; 369.9
C-C: [CH2]OC(C)=O + CN(C)[CH]C(=O)NCN; 323.1
C-C: CC(=O)OC[CH]N(C)C + NCN[C]=O; 329.5
C-N: CC(=O)OCC([C]=O)N(C)C + [NH]CN; 409.8
C-N: CC(=O)OCC(C([NH])=O)N(C)C + [CH2]N; 400.4
C-N: [CH2]NC(=O)C(COC(C)=O)N(C)C + [NH2]; 345.7
C-N: CC(=O)OC[CH]C(=O)NCN + C[N]C; 315.8
C-N: C[N]C(COC(C)=O)C(=O)NCN + [CH3]; 322.6
C-H: [CH2]C(=O)OCC(C(=O)NCN)N(C)C + [H]; 415.2
C-H: CC(=O)O[CH]C(C(=O)NCN)N(C)C + [H]; 411.0
C-H: CC(=O)OC[C](C(=O)NCN)N(C)C + [H]; 367.6
N-H: CC(=O)OCC(C(=O)[N]CN)N(C)C + [H]; 469.8
C-H: CC(=O)OCC(C(=O)N[CH]N)N(C)C + [H]; 391.8
N-H: CC(=O)OCC(C(=O)NC[NH])N(C)C + [H]; 428.3
C-H: [CH2]N(C)C(COC(C)=O)C(=O)NCN + [H]; 390.2

## CC(=O)OCC(C)C(=O)NCC1CC1

C-C: [CH3] + CC(CO[C]=O)C(=O)NCC1CC1; 394.6
C-O: C[C]=O + CC(C[O])C(=O)NCC1CC1; 416.4
C-O: CC([O])=O + [CH2]C(C)C(=O)NCC1CC1; 376.6
C-C: [CH2]OC(C)=O + C[CH]C(=O)NCC1CC1; 348.5
C-C: CC(=O)OC[CH]C(=O)NCC1CC1 + [CH3]; 358.2
C-C: C[CH]COC(C)=O + O=[C]NCC1CC1; 364.6
C-N: CC(=O)OCC(C)[C]=O + [NH]CC1CC1; 409.4
C-N: CC(=O)OCC(C)C([NH])=O + [CH2]C1CC1; 395.2
C-C: [CH2]NC(=O)C(C)COC(C)=O + [CH]1CC1; 383.9
C-H: [CH2]C(=O)OCC(C)C(=O)NCC1CC1 + [H]; 412.0
C-H: CC(=O)O[CH]C(C)C(=O)NCC1CC1 + [H]; 416.2
C-H: C[C](COC(C)=O)C(=O)NCC1CC1 + [H]; 381.5
C-H: [CH2]C(COC(C)=O)C(=O)NCC1CC1 + [H]; 426.0
N-H: CC(=O)OCC(C)C(=O)[N]CC1CC1 + [H]; 452.0
C-H: CC(=O)OCC(C)C(=O)N[CH]C1CC1 + [H]; 384.2
C-H: CC(=O)OCC(C)C(=O)NC[C]1CC1 + [H]; 446.8
C-H: CC(=O)OCC(C)C(=O)NCC1[CH]C1 + [H]; 455.1

## CC(=O)OCNC(=O)C(C)CS(C)(=O)=O

C-C: [CH3] + CC(CS(C)(=O)=O)C(=O)NCO[C]=O; 394.6
C-O: C[C]=O + CC(CS(C)(=O)=O)C(=O)NC[O]; 412.7
C-O: CC([O])=O + [CH2]NC(=O)C(C)CS(C)(=O)=O; 351.0
C-N: [CH2]OC(C)=O + CC(CS(C)(=O)=O)C([NH])=O; 417.4
C-N: CC(=O)OC[NH] + CC([C]=O)CS(C)(=O)=O; 421.7
C-C: CC(=O)OCN[C]=O + C[CH]CS(C)(=O)=O; 358.3
C-C: CC(=O)OCNC(=O)[CH]CS(C)(=O)=O + [CH3]; 353.5
C-C: C[CH]C(=O)NCOC(C)=O + [CH2]S(C)(=O)=O; 359.6
C-S: [CH2]C(C)C(=O)NCOC(C)=O + C[S](=O)=O; 306.6
C-S: CC(=O)OCNC(=O)C(C)C[S](=O)=O + [CH3]; 295.4
C-H: [CH2]C(=O)OCNC(=O)C(C)CS(C)(=O)=O + [H]; 412.9
C-H: CC(=O)O[CH]NC(=O)C(C)CS(C)(=O)=O + [H]; 412.0
N-H: CC(=O)OC[N]C(=O)C(C)CS(C)(=O)=O + [H]; 449.0
C-H: C[C](CS(C)(=O)=O)C(=O)NCOC(C)=O + [H]; 384.1
C-H: [CH2]C(CS(C)(=O)=O)C(=O)NCOC(C)=O + [H]; 428.9
C-H: CC(=O)OCNC(=O)C(C)[CH]S(C)(=O)=O + [H]; 415.2
C-H: [CH2]S(=O)(=O)CC(C)C(=O)NCOC(C)=O + [H]; 438.6